Bond dissociation enthalpies, computed (gas phase, 298.15 K, some bonds left out, ±3 kJ/mol):

COc1ccc(C(Br)CNC(=O)c2ccccn2)cc1:

bond	radicals formed	bond dissociation enthalpy (kJ/mol)
C-H	COc1ccc(C(Br)CNC(=O)c2[c]cccn2)cc1 + [H] (hydrogen atom)	483.2
C-H	COc1ccc(C(Br)CNC(=O)c2cc[c]cn2)cc1 + [H] (hydrogen atom)	475.8
C-H	COc1[c]cc(C(Br)CNC(=O)c2ccccn2)cc1 + [H] (hydrogen atom)	471.6
C-H	COc1c[c]c(C(Br)CNC(=O)c2ccccn2)cc1 + [H] (hydrogen atom)	471.1
C-H	COc1ccc(C(Br)CNC(=O)c2c[c]ccn2)cc1 + [H] (hydrogen atom)	469.6
N-H	COc1ccc(C(Br)C[N]C(=O)c2ccccn2)cc1 + [H] (hydrogen atom)	469.4
C-H	COc1ccc(C(Br)CNC(=O)c2ccc[c]n2)cc1 + [H] (hydrogen atom)	452.5
C-N	COc1ccc(C(Br)C[NH])cc1 + O=[C]c1ccccn1	439.7
C-C	COc1cc[c]cc1 + O=C(NC[CH]Br)c1ccccn1	438.2
C-O	C[O] (methoxy radical) + O=C(NCC(Br)c1cc[c]cc1)c1ccccn1	427.8
C-C	COc1ccc(C(Br)CN[C]=O)cc1 + [c]1ccccn1	424.1
C-N	[CH2]C(Br)c1ccc(OC)cc1 + [NH]C(=O)c1ccccn1	417.4
C-H	[CH2]Oc1ccc(C(Br)CNC(=O)c2ccccn2)cc1 + [H] (hydrogen atom)	408.6
C-H	COc1ccc(C(Br)[CH]NC(=O)c2ccccn2)cc1 + [H] (hydrogen atom)	374.2
C-H	COc1ccc([C](Br)CNC(=O)c2ccccn2)cc1 + [H] (hydrogen atom)	370.0
C-C	COc1ccc([CH]Br)cc1 + [CH2]NC(=O)c1ccccn1	299.6
C-O	[CH3] (methyl radical) + [O]c1ccc(C(Br)CNC(=O)c2ccccn2)cc1	271.3
C-Br	COc1ccc([CH]CNC(=O)c2ccccn2)cc1 + [Br] (bromine atom)	258.3

COc1ccc(C(CC(=O)c2cnco2)Sc2ccccc2)nc1:

bond	radicals formed	bond dissociation enthalpy (kJ/mol)
C-H	COc1ccc(C(CC(=O)c2cn[c]o2)Sc2ccccc2)nc1 + [H] (hydrogen atom)	497.7
C-H	COc1ccc(C(CC(=O)c2[c]nco2)Sc2ccccc2)nc1 + [H] (hydrogen atom)	496.8
C-H	COc1c[c]c(C(CC(=O)c2cnco2)Sc2ccccc2)nc1 + [H] (hydrogen atom)	472.4
C-H	COc1ccc(C(CC(=O)c2cnco2)Sc2[c]cccc2)nc1 + [H] (hydrogen atom)	471.4
C-H	COc1ccc(C(CC(=O)c2cnco2)Sc2c[c]ccc2)nc1 + [H] (hydrogen atom)	470.8
C-H	COc1ccc(C(CC(=O)c2cnco2)Sc2cc[c]cc2)nc1 + [H] (hydrogen atom)	469.0
C-H	COc1[c]cc(C(CC(=O)c2cnco2)Sc2ccccc2)nc1 + [H] (hydrogen atom)	466.9
C-C	COc1ccc(C(C[C]=O)Sc2ccccc2)nc1 + [c]1cnco1	448.0
C-H	COc1[c]nc(C(CC(=O)c2cnco2)Sc2ccccc2)cc1 + [H] (hydrogen atom)	444.1
C-O	C[O] (methoxy radical) + O=C(CC(Sc1ccccc1)c1cc[c]cn1)c1cnco1	425.6
C-H	[CH2]Oc1ccc(C(CC(=O)c2cnco2)Sc2ccccc2)nc1 + [H] (hydrogen atom)	411.5
C-C	COc1cc[c]nc1 + O=C(C[CH]Sc1ccccc1)c1cnco1	392.4
C-H	COc1ccc(C([CH]C(=O)c2cnco2)Sc2ccccc2)nc1 + [H] (hydrogen atom)	384.7
C-S	COc1ccc(C([S])CC(=O)c2cnco2)nc1 + [c]1ccccc1 (phenyl radical)	368.0
C-C	[CH2]C(Sc1ccccc1)c1ccc(OC)cn1 + O=[C]c1cnco1	362.5
C-H	COc1ccc([C](CC(=O)c2cnco2)Sc2ccccc2)nc1 + [H] (hydrogen atom)	345.3
C-C	COc1ccc([CH]Sc2ccccc2)nc1 + [CH2]C(=O)c1cnco1	287.8
C-O	[CH3] (methyl radical) + [O]c1ccc(C(CC(=O)c2cnco2)Sc2ccccc2)nc1	267.5
C-S	COc1ccc([CH]CC(=O)c2cnco2)nc1 + [S]c1ccccc1	235.7

COc1ccc(C(N)=O)cc1SC:

bond	radicals formed	bond dissociation enthalpy (kJ/mol)
C-H	COc1[c]cc(C(N)=O)cc1SC + [H] (hydrogen atom)	468.9
C-H	COc1c[c]c(C(N)=O)cc1SC + [H] (hydrogen atom)	466.7
C-H	COc1ccc(C(N)=O)[c]c1SC + [H] (hydrogen atom)	465.3
N-H	COc1ccc(C([NH])=O)cc1SC + [H] (hydrogen atom)	462.0
C-C	COc1cc[c]cc1SC + N[C]=O	427.9
C-O	C[O] (methoxy radical) + CSc1[c]ccc(C(N)=O)c1	423.6
C-H	[CH2]Oc1ccc(C(N)=O)cc1SC + [H] (hydrogen atom)	410.5
C-N	COc1ccc([C]=O)cc1SC + [NH2] (amino radical)	409.6
C-H	[CH2]Sc1cc(C(N)=O)ccc1OC + [H] (hydrogen atom)	398.8
C-S	COc1[c]cc(C(N)=O)cc1 + C[S]	356.8
C-S	COc1ccc(C(N)=O)cc1[S] + [CH3] (methyl radical)	279.5
C-O	[CH3] (methyl radical) + CSc1cc(C(N)=O)ccc1[O]	251.0

COc1ccc(C(N)CO)c(C)c1:

bond	radicals formed	bond dissociation enthalpy (kJ/mol)
C-H	COc1[c]cc(C(N)CO)c(C)c1 + [H] (hydrogen atom)	473.7
C-H	COc1[c]c(C)c(C(N)CO)cc1 + [H] (hydrogen atom)	469.5
C-H	COc1c[c]c(C(N)CO)c(C)c1 + [H] (hydrogen atom)	464.5
O-H	COc1ccc(C(N)C[O])c(C)c1 + [H] (hydrogen atom)	440.4
C-O	C[O] (methoxy radical) + Cc1c[c]ccc1C(N)CO	425.7
C-C	COc1c[c]c(C(N)CO)cc1 + [CH3] (methyl radical)	424.0
N-H	COc1ccc(C([NH])CO)c(C)c1 + [H] (hydrogen atom)	417.2
C-H	[CH2]Oc1ccc(C(N)CO)c(C)c1 + [H] (hydrogen atom)	407.9
C-C	COc1cc[c]c(C)c1 + N[CH]CO	404.9
C-O	[CH2]C(N)c1ccc(OC)cc1C + [OH] (hydroxyl radical)	404.3
C-H	COc1ccc(C(N)[CH]O)c(C)c1 + [H] (hydrogen atom)	391.2
C-H	[CH2]c1cc(OC)ccc1C(N)CO + [H] (hydrogen atom)	374.5
C-H	COc1ccc([C](N)CO)c(C)c1 + [H] (hydrogen atom)	361.1
C-N	COc1ccc([CH]CO)c(C)c1 + [NH2] (amino radical)	318.1
C-C	COc1ccc([CH]N)c(C)c1 + [CH2]O	292.3
C-O	[CH3] (methyl radical) + Cc1cc([O])ccc1C(N)CO	268.3

COc1ccc(C(O)(NC(=O)O)c2cccc(O)c2)c(C)n1:

bond	radicals formed	bond dissociation enthalpy (kJ/mol)
C-H	COc1[c]cc(C(O)(NC(=O)O)c2cccc(O)c2)c(C)n1 + [H] (hydrogen atom)	480.3
C-H	COc1ccc(C(O)(NC(=O)O)c2[c]c(O)ccc2)c(C)n1 + [H] (hydrogen atom)	478.7
C-H	COc1ccc(C(O)(NC(=O)O)c2[c]ccc(O)c2)c(C)n1 + [H] (hydrogen atom)	476.1
C-H	COc1ccc(C(O)(NC(=O)O)c2cc[c]c(O)c2)c(C)n1 + [H] (hydrogen atom)	475.0
C-H	COc1ccc(C(O)(NC(=O)O)c2c[c]cc(O)c2)c(C)n1 + [H] (hydrogen atom)	472.3
O-H	COc1ccc(C(O)(NC([O])=O)c2cccc(O)c2)c(C)n1 + [H] (hydrogen atom)	467.5
C-H	COc1c[c]c(C(O)(NC(=O)O)c2cccc(O)c2)c(C)n1 + [H] (hydrogen atom)	466.8
C-O	COc1ccc(C(O)(NC(=O)O)c2c[c]ccc2)c(C)n1 + [OH] (hydroxyl radical)	466.0
C-O	COc1ccc(C(O)(N[C]=O)c2cccc(O)c2)c(C)n1 + [OH] (hydroxyl radical)	459.1
O-H	COc1ccc(C([O])(NC(=O)O)c2cccc(O)c2)c(C)n1 + [H] (hydrogen atom)	458.5
N-H	COc1ccc(C(O)([N]C(=O)O)c2cccc(O)c2)c(C)n1 + [H] (hydrogen atom)	458.0
C-O	C[O] (methoxy radical) + Cc1n[c]ccc1C(O)(NC(=O)O)c1cccc(O)c1	434.5
C-N	COc1ccc(C([NH])(O)c2cccc(O)c2)c(C)n1 + O=[C]O	423.3
C-C	COc1ccc(C(O)(NC(=O)O)c2cccc(O)c2)[c]n1 + [CH3] (methyl radical)	410.6
C-H	[CH2]Oc1ccc(C(O)(NC(=O)O)c2cccc(O)c2)c(C)n1 + [H] (hydrogen atom)	409.2
C-H	[CH2]c1nc(OC)ccc1C(O)(NC(=O)O)c1cccc(O)c1 + [H] (hydrogen atom)	378.1
O-H	COc1ccc(C(O)(NC(=O)O)c2cccc([O])c2)c(C)n1 + [H] (hydrogen atom)	370.1
C-C	COc1ccc([C](O)NC(=O)O)c(C)n1 + Oc1c[c]ccc1	368.1
C-O	COc1ccc([C](NC(=O)O)c2cccc(O)c2)c(C)n1 + [OH] (hydroxyl radical)	339.8
C-N	COc1ccc([C](O)c2cccc(O)c2)c(C)n1 + [NH]C(=O)O	339.4
C-O	[CH3] (methyl radical) + Cc1nc([O])ccc1C(O)(NC(=O)O)c1cccc(O)c1	301.7

COc1ccc(NC(=O)C23CCC2(C#CB(O)O)CCO3)nn1:

bond	radicals formed	bond dissociation enthalpy (kJ/mol)
B-O	COc1ccc(NC(=O)C23CCC2(C#C[B]O)CCO3)nn1 + [OH] (hydroxyl radical)	621.5
C-B	[C]#CC12CCOC1(C(=O)Nc1ccc(OC)nn1)CC2 + O[B]O	604.9
C-C	COc1ccc(NC(=O)C23CC[C]2CCO3)nn1 + [C]#CB(O)O	539.2
O-H	COc1ccc(NC(=O)C23CCC2(C#CB([O])O)CCO3)nn1 + [H] (hydrogen atom)	487.5
C-N	COc1cc[c]nn1 + [NH]C(=O)C12CCC1(C#CB(O)O)CCO2	484.5
C-H	COc1[c]cc(NC(=O)C23CCC2(C#CB(O)O)CCO3)nn1 + [H] (hydrogen atom)	473.7
C-H	COc1c[c]c(NC(=O)C23CCC2(C#CB(O)O)CCO3)nn1 + [H] (hydrogen atom)	465.0
N-H	COc1ccc([N]C(=O)C23CCC2(C#CB(O)O)CCO3)nn1 + [H] (hydrogen atom)	450.8
C-O	C[O] (methoxy radical) + O=C(Nc1cc[c]nn1)C12CCC1(C#CB(O)O)CCO2	439.0
C-H	COc1ccc(NC(=O)C23[CH]CC2(C#CB(O)O)CCO3)nn1 + [H] (hydrogen atom)	424.2
C-H	COc1ccc(NC(=O)C23C[CH]C2(C#CB(O)O)CCO3)nn1 + [H] (hydrogen atom)	422.0
C-H	COc1ccc(NC(=O)C23CCC2(C#CB(O)O)[CH]CO3)nn1 + [H] (hydrogen atom)	416.4
C-H	[CH2]Oc1ccc(NC(=O)C23CCC2(C#CB(O)O)CCO3)nn1 + [H] (hydrogen atom)	413.4
C-H	COc1ccc(NC(=O)C23CCC2(C#CB(O)O)C[CH]O3)nn1 + [H] (hydrogen atom)	402.4
C-C	COc1ccc(N[C]=O)nn1 + OB(O)C#CC12CCO[C]1CC2	399.8
C-N	COc1ccc([NH])nn1 + O=[C]C12CCC1(C#CB(O)O)CCO2	381.4
C-O	[CH3] (methyl radical) + [O]c1ccc(NC(=O)C23CCC2(C#CB(O)O)CCO3)nn1	296.8

COc1ccc(NC(=O)c2ccnnc2OC)cc1F:

bond	radicals formed	bond dissociation enthalpy (kJ/mol)
C-F	COc1[c]cc(NC(=O)c2ccnnc2OC)cc1 + [F] (fluorine atom)	514.0
C-H	COc1ccc(NC(=O)c2ccnnc2OC)[c]c1F + [H] (hydrogen atom)	483.5
C-H	COc1ccc(NC(=O)c2[c]cnnc2OC)cc1F + [H] (hydrogen atom)	481.4
C-N	COc1cc[c]cc1F + COc1nnccc1C([NH])=O	480.5
C-H	COc1c[c]c(NC(=O)c2ccnnc2OC)cc1F + [H] (hydrogen atom)	476.6
C-H	COc1[c]cc(NC(=O)c2ccnnc2OC)cc1F + [H] (hydrogen atom)	472.2
C-H	COc1ccc(NC(=O)c2c[c]nnc2OC)cc1F + [H] (hydrogen atom)	462.2
C-O	COc1ccc(NC(=O)c2[c]nncc2)cc1F + C[O] (methoxy radical)	439.5
C-C	COc1ccc(N[C]=O)cc1F + COc1[c]ccnn1	428.4
N-H	COc1ccc([N]C(=O)c2ccnnc2OC)cc1F + [H] (hydrogen atom)	425.4
C-O	C[O] (methoxy radical) + COc1nnccc1C(=O)Nc1cc[c]c(F)c1	422.3
C-H	[CH2]Oc1nnccc1C(=O)Nc1ccc(OC)c(F)c1 + [H] (hydrogen atom)	419.6
C-H	[CH2]Oc1ccc(NC(=O)c2ccnnc2OC)cc1F + [H] (hydrogen atom)	409.3
C-N	COc1ccc([NH])cc1F + COc1nnccc1[C]=O	362.8
C-O	COc1ccc(NC(=O)c2ccnnc2[O])cc1F + [CH3] (methyl radical)	311.1
C-O	[CH3] (methyl radical) + COc1nnccc1C(=O)Nc1ccc([O])c(F)c1	252.4